# Conformers of O=C(O)[C@H]1CSCS[C@@H]1O (computed, gas phase, atoms numbered as in the SMILES, hydrogens last, ±0.004 eV)

conformer: shape, relative energy (eV)
1: O1-C2-O3-H11 2°; O1-C2-C4-C5 -149°; S8-C9-O10-H18 48°; C2 on C4 axial; O10 on C9 axial, 0.000
2: O1-C2-O3-H11 -2°; O1-C2-C4-C5 23°; S8-C9-O10-H18 49°; C2 on C4 axial; O10 on C9 axial, 0.014
3: O1-C2-O3-H11 -1°; O1-C2-C4-C5 -112°; S8-C9-O10-H18 168°; C2 on C4 equatorial; O10 on C9 equatorial; hydrogen bond O10-H···O1 2.12 Å, 0.076
4: O1-C2-O3-H11 170°; O1-C2-C4-C5 152°; S8-C9-O10-H18 54°; C2 on C4 axial; O10 on C9 axial, 0.094
5: O1-C2-O3-H11 0°; O1-C2-C4-C5 -97°; S8-C9-O10-H18 58°, 0.129